A relaxed molecule: calculated positions (Å); atoms in the order of the SMILES, hydrogens last

atom x y z
S1 0.958 -0.161 -3.478
C2 -0.561 0.495 -2.871
C3 -1.152 0.061 -1.756
C4 -0.625 -1.020 -0.862
C5 -0.123 -0.471 0.454
C6 0.911 0.467 0.471
C7 1.382 0.981 1.671
C8 0.820 0.569 2.877
C9 -0.212 -0.361 2.870
C10 -0.680 -0.876 1.664
H11 1.000 0.587 -4.582
H12 -0.991 1.298 -3.452
H13 -2.069 0.551 -1.450
H14 0.182 -1.556 -1.365
H15 -1.414 -1.748 -0.666
H16 1.345 0.794 -0.467
H17 2.184 1.706 1.667
H18 1.183 0.972 3.811
H19 -0.655 -0.686 3.801
H20 -1.484 -1.600 1.664

SMILES: S/C=C\Cc1ccccc1